**Enthalpies of isomers, calculated (isolated molecules, 298.15 K, machine-learned potential, ±2 kJ/mol)**

C7H7NO4

isomer: enthalpy above the lowest of these (kJ/mol)
- CC(=O)OC(=O)CC(=O)CC#N: 0.0
- N#CCC(=O)CCC(=O)C(=O)O: 8.5
- CC(=O)OC(=O)CCC(=O)C#N: 20.3
- COC(=O)C(=O)CC(=O)CC#N: 70.7
- O=C(O)N(c1ccco1)[C@@H]1CO1: 140.0
- O=C(O)N(O)Oc1ccccc1: 256.0
- O=[N+]([O-])c1cccc(OCO)c1: 294.8
- O=[N+]([O-])COc1cccc(O)c1: 305.3

C6H12NOP

- CC(=O)[C@@H]1C[N@@]1P(C)C: 0.0
- CC(=O)N1C[C@@H]1P(C)C: 0.1
- C=CC/C(=N\O)P(C)C: 121.3